Bond strengths, computed (gas phase, 298.15 K, some bonds left out, ±0.5 kcal/mol)

**OCc1ncc(Br)nn1**

bond: radicals formed | bond dissociation enthalpy (kcal/mol)
C-Br: OCc1nc[c]nn1 + [Br] | 77.4
C-H: O[CH]c1ncc(Br)nn1 + [H] | 79.4
C-O: [OH] + [CH2]c1ncc(Br)nn1 | 84.5
C-C: [CH2]O + Brc1cn[c]nn1 | 101.7
C-H: OCc1n[c]c(Br)nn1 + [H] | 106.9
O-H: [O]Cc1ncc(Br)nn1 + [H] | 108.6

**CSCC(C)CC(=O)O**

C-S: [CH3] + CC(C[S])CC(=O)O | 73.2
C-S: C[S] + [CH2]C(C)CC(=O)O | 74.0
C-C: [CH2]SC + C[CH]CC(=O)O | 81.4
C-C: C[CH]CSC + [CH2]C(=O)O | 84.2
C-C: CSC[CH]CC(=O)O + [CH3] | 88.1
C-H: [CH2]SCC(C)CC(=O)O + [H] | 93.6
C-C: [CH2]C(C)CSC + O=[C]O | 94.1
C-H: CS[CH]C(C)CC(=O)O + [H] | 94.2
C-H: CSCC(C)[CH]C(=O)O + [H] | 95.1
C-H: CSC[C](C)CC(=O)O + [H] | 97.6
C-H: [CH2]C(CSC)CC(=O)O + [H] | 102.2
O-H: CSCC(C)CC([O])=O + [H] | 109.6
C-O: CSCC(C)C[C]=O + [OH] | 110.0

**C=CC(C=O)c1ccc(OC)cc1**

C-C: C=C[CH]c1ccc(OC)cc1 + [CH]=O | 60.1
C-O: C=CC(C=O)c1ccc([O])cc1 + [CH3] | 65.4
C-H: C=C[C](C=O)c1ccc(OC)cc1 + [H] | 74.9
C-C: [CH]=C + COc1ccc([CH]C=O)cc1 | 80.4
C-C: C=C[CH]C=O + COc1cc[c]cc1 | 82.7
C-H: C=CC([C]=O)c1ccc(OC)cc1 + [H] | 89.6
C-H: [CH2]Oc1ccc(C(C=C)C=O)cc1 + [H] | 97.8
C-O: C=CC(C=O)c1cc[c]cc1 + C[O] | 102.1
C-H: C=[C]C(C=O)c1ccc(OC)cc1 + [H] | 108.2
C-H: [CH]=CC(C=O)c1ccc(OC)cc1 + [H] | 111.6
C-H: C=CC(C=O)c1[c]cc(OC)cc1 + [H] | 112.6
C-H: C=CC(C=O)c1c[c]c(OC)cc1 + [H] | 112.7

**C#CCCOC(C)=O**

C-C: C#C[CH2] + [CH2]OC(C)=O | 78.2
C-O: C#CC[CH2] + CC([O])=O | 89.5
C-H: C#C[CH]COC(C)=O + [H] | 90.0
C-C: C#CCCO[C]=O + [CH3] | 94.5
C-H: C#CCCOC([CH2])=O + [H] | 98.5
C-H: C#CC[CH]OC(C)=O + [H] | 99.2
C-O: C#CCC[O] + C[C]=O | 99.5
C-C: [C]#C + [CH2]COC(C)=O | 125.6
C-H: [C]#CCCOC(C)=O + [H] | 133.4

**COc1cccc2ccc(C(C)(C)C)cc12**

C-O: [CH3] + CC(C)(C)c1ccc2cccc([O])c2c1 | 58.9
C-C: COc1cccc2ccc([C](C)C)cc12 + [CH3] | 78.3
C-H: [CH2]Oc1cccc2ccc(C(C)(C)C)cc12 + [H] | 97.8
C-C: COc1cccc2cc[c]cc12 + C[C](C)C | 98.9
C-H: [CH2]C(C)(C)c1ccc2cccc(OC)c2c1 + [H] | 102.2
C-O: C[O] + CC(C)(C)c1ccc2ccc[c]c2c1 | 102.5
C-H: COc1cccc2c[c]c(C(C)(C)C)cc12 + [H] | 111.3
C-H: COc1cccc2ccc(C(C)(C)C)[c]c12 + [H] | 112.4
C-H: COc1c[c]cc2ccc(C(C)(C)C)cc12 + [H] | 112.5
C-H: COc1[c]ccc2ccc(C(C)(C)C)cc12 + [H] | 112.7
C-H: COc1cccc2[c]cc(C(C)(C)C)cc12 + [H] | 112.8
C-H: COc1cc[c]c2ccc(C(C)(C)C)cc12 + [H] | 113.9

**CSCSCN**

C-S: C[S] + [CH2]SCN | 66.4
C-S: [CH2]SC + NC[S] | 67.3
C-S: CSC[S] + [CH2]N | 68.7
C-S: [CH3] + NCSC[S] | 73.7
C-N: [CH2]SCSC + [NH2] | 80.5
C-H: CS[CH]SCN + [H] | 89.8
C-H: CSCS[CH]N + [H] | 90.2
C-H: [CH2]SCSCN + [H] | 94.6
N-H: CSCSC[NH] + [H] | 100.8

**CC(=O)c1ccc(C(N)=O)c([N+](=O)[O-])c1**

C-N: CC(=O)c1c[c]c(C(N)=O)cc1 + O=[N+][O-] | 65.2
C-C: [CH3] + NC(=O)c1ccc([C]=O)cc1[N+](=O)[O-] | 86.6
C-H: [CH2]C(=O)c1ccc(C(N)=O)c([N+](=O)[O-])c1 + [H] | 96.7
C-C: CC(=O)c1cc[c]c([N+](=O)[O-])c1 + N[C]=O | 97.4
C-C: C[C]=O + NC(=O)c1cc[c]cc1[N+](=O)[O-] | 98.0
N-H: CC(=O)c1ccc(C([NH])=O)c([N+](=O)[O-])c1 + [H] | 112.6
C-H: CC(=O)c1[c]cc(C(N)=O)c([N+](=O)[O-])c1 + [H] | 113.2
C-H: CC(=O)c1c[c]c(C(N)=O)c([N+](=O)[O-])c1 + [H] | 113.7
C-H: CC(=O)c1[c]c([N+](=O)[O-])c(C(N)=O)cc1 + [H] | 114.7